Calculated forces (±0.009 eV/Å), one bond to hydrogen stretched or pressed. Atoms in the order of the SMILES, hydrogens last

molecule,bond,relaxed length (Å),length (Å),"force on H, away from its neighbour (eV/Å)",energy above the relaxed shape (eV)
NCCC(=O)OC(=O)CO,C3–H15,1.088,1.305,-4.035,0.538
FC(F)(F)OCCCOC(F)(F)F,C7–H17,1.090,1.308,-3.960,0.530
COC(=O)CS(=O)(=O)O,C1–H11,1.086,0.955,6.509,0.373
C=C[C@@H](COC)SC#N,C3–H13,1.089,1.307,-3.911,0.523